Bond dissociation enthalpies (computed, gas phase, 298.15 K, ±2 kJ/mol)

CC(=O)OC1=CC(=O)C=CC1=O:

{"bond": "C-C", "radicals_formed": "methyl radical, [CH3] + O=[C]OC1=CC(=O)C=CC1=O", "bond_dissociation_enthalpy_kj_per_mol": 401}
{"bond": "C-O", "radicals_formed": "acetyl radical, C[C]=O + [O]C1=CC(=O)C=CC1=O", "bond_dissociation_enthalpy_kj_per_mol": 332}
{"bond": "C-O", "radicals_formed": "CC([O])=O + O=C1[C]=CC(=O)C=C1", "bond_dissociation_enthalpy_kj_per_mol": 421}
{"bond": "C-H", "radicals_formed": "[CH2]C(=O)OC1=CC(=O)C=CC1=O + hydrogen atom, [H]", "bond_dissociation_enthalpy_kj_per_mol": 414}
{"bond": "C-H", "radicals_formed": "CC(=O)OC1=[C]C(=O)C=CC1=O + hydrogen atom, [H]", "bond_dissociation_enthalpy_kj_per_mol": 483}
{"bond": "C-H", "radicals_formed": "CC(=O)OC1=CC(=O)[C]=CC1=O + hydrogen atom, [H]", "bond_dissociation_enthalpy_kj_per_mol": 475}
{"bond": "C-H", "radicals_formed": "CC(=O)OC1=CC(=O)C=[C]C1=O + hydrogen atom, [H]", "bond_dissociation_enthalpy_kj_per_mol": 475}

CCOC12CCCC1(F)CCC2:

{"bond": "C-C", "radicals_formed": "methyl radical, [CH3] + [CH2]OC12CCCC1(F)CCC2", "bond_dissociation_enthalpy_kj_per_mol": 364}
{"bond": "C-O", "radicals_formed": "ethyl radical, [CH2]C + [O]C12CCCC1(F)CCC2", "bond_dissociation_enthalpy_kj_per_mol": 351}
{"bond": "C-O", "radicals_formed": "CC[O] + FC12CCC[C]1CCC2", "bond_dissociation_enthalpy_kj_per_mol": 350}
{"bond": "C-F", "radicals_formed": "CCOC12CCC[C]1CCC2 + fluorine atom, [F]", "bond_dissociation_enthalpy_kj_per_mol": 477}
{"bond": "C-H", "radicals_formed": "[CH2]COC12CCCC1(F)CCC2 + hydrogen atom, [H]", "bond_dissociation_enthalpy_kj_per_mol": 429}
{"bond": "C-H", "radicals_formed": "C[CH]OC12CCCC1(F)CCC2 + hydrogen atom, [H]", "bond_dissociation_enthalpy_kj_per_mol": 395}
{"bond": "C-H", "radicals_formed": "CCOC12[CH]CCC1(F)CCC2 + hydrogen atom, [H]", "bond_dissociation_enthalpy_kj_per_mol": 409}
{"bond": "C-H", "radicals_formed": "CCOC12C[CH]CC1(F)CCC2 + hydrogen atom, [H]", "bond_dissociation_enthalpy_kj_per_mol": 413}
{"bond": "C-H", "radicals_formed": "CCOC12CC[CH]C1(F)CCC2 + hydrogen atom, [H]", "bond_dissociation_enthalpy_kj_per_mol": 414}

C=CCCCC[N+](=O)[O-]:

{"bond": "C-C", "radicals_formed": "vinyl radical, [CH]=C + [CH2]CCC[N+](=O)[O-]", "bond_dissociation_enthalpy_kj_per_mol": 421}
{"bond": "C-C", "radicals_formed": "allyl radical, [CH2]C=C + [CH2]CC[N+](=O)[O-]", "bond_dissociation_enthalpy_kj_per_mol": 316}
{"bond": "C-C", "radicals_formed": "[CH2]CC=C + [CH2]C[N+](=O)[O-]", "bond_dissociation_enthalpy_kj_per_mol": 383}
{"bond": "C-C", "radicals_formed": "[CH2]CCC=C + [CH2][N+](=O)[O-]", "bond_dissociation_enthalpy_kj_per_mol": 382}
{"bond": "C-H", "radicals_formed": "[CH]=CCCCC[N+](=O)[O-] + hydrogen atom, [H]", "bond_dissociation_enthalpy_kj_per_mol": 465}
{"bond": "C-H", "radicals_formed": "C=[C]CCCC[N+](=O)[O-] + hydrogen atom, [H]", "bond_dissociation_enthalpy_kj_per_mol": 451}
{"bond": "C-H", "radicals_formed": "C=C[CH]CCC[N+](=O)[O-] + hydrogen atom, [H]", "bond_dissociation_enthalpy_kj_per_mol": 356}
{"bond": "C-H", "radicals_formed": "C=CC[CH]CC[N+](=O)[O-] + hydrogen atom, [H]", "bond_dissociation_enthalpy_kj_per_mol": 416}
{"bond": "C-H", "radicals_formed": "C=CCC[CH]C[N+](=O)[O-] + hydrogen atom, [H]", "bond_dissociation_enthalpy_kj_per_mol": 417}
{"bond": "C-H", "radicals_formed": "C=CCCC[CH][N+](=O)[O-] + hydrogen atom, [H]", "bond_dissociation_enthalpy_kj_per_mol": 404}
{"bond": "C-N", "radicals_formed": "[CH2]CCCC=C + O=[N+][O-]", "bond_dissociation_enthalpy_kj_per_mol": 263}

C#Cc1cc2ccc(Br)cc2o1:

{"bond": "C-C", "radicals_formed": "[C]#C + Brc1ccc2c[c]oc2c1", "bond_dissociation_enthalpy_kj_per_mol": 612}
{"bond": "C-Br", "radicals_formed": "C#Cc1cc2cc[c]cc2o1 + bromine atom, [Br]", "bond_dissociation_enthalpy_kj_per_mol": 343}
{"bond": "C-H", "radicals_formed": "[C]#Cc1cc2ccc(Br)cc2o1 + hydrogen atom, [H]", "bond_dissociation_enthalpy_kj_per_mol": 529}
{"bond": "C-H", "radicals_formed": "C#Cc1[c]c2ccc(Br)cc2o1 + hydrogen atom, [H]", "bond_dissociation_enthalpy_kj_per_mol": 506}
{"bond": "C-H", "radicals_formed": "C#Cc1cc2[c]cc(Br)cc2o1 + hydrogen atom, [H]", "bond_dissociation_enthalpy_kj_per_mol": 476}
{"bond": "C-H", "radicals_formed": "C#Cc1cc2c[c]c(Br)cc2o1 + hydrogen atom, [H]", "bond_dissociation_enthalpy_kj_per_mol": 479}
{"bond": "C-H", "radicals_formed": "C#Cc1cc2ccc(Br)[c]c2o1 + hydrogen atom, [H]", "bond_dissociation_enthalpy_kj_per_mol": 487}